Calculated vibrations (gas phase, harmonic)

CN(/C=C\S)CCl, C4H8ClNS

Vibrational wavenumbers, cm⁻¹: 53, 98, 157, 180, 211, 275, 368, 404, 444, 501, 596, 688, 720, 739, 870, 926, 959, 976, 1086, 1137, 1164, 1230, 1282, 1316, 1362, 1393, 1457, 1496, 1501, 1520, 1661, 2682, 3024, 3102, 3115, 3141, 3154, 3192, 3213
Zero-point energy: 3.186 eV
Entropy at 298.15 K (vibrations below 60 cm^-1 counted as 60): 384.9 J/(mol K)
Rotational constants (GHz): 4.916, 0.765, 0.720

CC(=O)OCOC(=O)[C@H](O)N(C)C, C7H13NO5

Vibrational wavenumbers, cm⁻¹: 24, 30, 41, 57, 75, 88, 149, 165, 203, 230, 233, 254, 277, 318, 369, 384, 408, 426, 460, 521, 602, 631, 655, 674, 786, 892, 932, 951, 998, 1062, 1074, 1074, 1082, 1084, 1119, 1120, 1168, 1191, 1217, 1240, 1270, 1302, 1316, 1320, 1395, 1410, 1442, 1445, 1466, 1479, 1481, 1488, 1490, 1503, 1515, 1519, 1529, 1802, 1805, 2996, 2998, 3068, 3080, 3087, 3088, 3107, 3126, 3128, 3144, 3179, 3185, 3762
Zero-point energy: 5.777 eV
Entropy at 298.15 K (vibrations below 60 cm^-1 counted as 60): 514.3 J/(mol K)
Rotational constants (GHz): 2.091, 0.328, 0.316

COC(Cc1cccs1)(OC)B(O)O, C8H13BO4S

Vibrational wavenumbers, cm⁻¹: 18, 48, 57, 86, 105, 122, 146, 158, 169, 198, 224, 267, 294, 333, 364, 369, 438, 472, 516, 550, 573, 592, 624, 666, 685, 705, 708, 730, 766, 843, 860, 870, 914, 991, 1014, 1037, 1063, 1072, 1096, 1097, 1122, 1164, 1184, 1186, 1192, 1222, 1230, 1248, 1286, 1324, 1397, 1433, 1458, 1467, 1477, 1481, 1483, 1506, 1509, 1516, 1524, 1577, 3015, 3028, 3057, 3083, 3102, 3114, 3145, 3146, 3208, 3224, 3254, 3802, 3852
Zero-point energy: 5.818 eV
Entropy at 298.15 K (vibrations below 60 cm^-1 counted as 60): 515.7 J/(mol K)
Rotational constants (GHz): 1.024, 0.468, 0.402

C#C[C@H]1C[C@@H]1c1ccc(C#N)cc1, C12H9N

Vibrational wavenumbers, cm⁻¹: 6, 63, 69, 133, 156, 186, 231, 287, 388, 407, 418, 485, 497, 520, 552, 564, 619, 654, 666, 682, 745, 802, 818, 854, 858, 918, 931, 974, 980, 994, 1041, 1073, 1085, 1105, 1126, 1146, 1195, 1209, 1220, 1249, 1305, 1330, 1336, 1431, 1436, 1497, 1551, 1606, 1661, 2178, 2281, 3150, 3160, 3172, 3188, 3188, 3209, 3210, 3249, 3465
Zero-point energy: 4.619 eV
Entropy at 298.15 K (vibrations below 60 cm^-1 counted as 60): 444.6 J/(mol K)
Rotational constants (GHz): 2.981, 0.345, 0.317

CP(C)CC[C@H](Br)c1cccs1, C9H14BrPS

Vibrational wavenumbers, cm⁻¹: 25, 31, 38, 76, 87, 131, 172, 189, 205, 212, 220, 269, 270, 311, 395, 442, 518, 576, 591, 649, 656, 704, 712, 721, 732, 761, 794, 825, 850, 866, 875, 917, 924, 960, 968, 993, 1061, 1085, 1101, 1141, 1171, 1214, 1236, 1267, 1305, 1316, 1332, 1350, 1366, 1410, 1455, 1467, 1470, 1476, 1478, 1482, 1497, 1576, 3017, 3022, 3024, 3044, 3073, 3091, 3111, 3112, 3121, 3125, 3127, 3209, 3225, 3253
Zero-point energy: 5.671 eV
Entropy at 298.15 K (vibrations below 60 cm^-1 counted as 60): 512.7 J/(mol K)
Rotational constants (GHz): 0.592, 0.371, 0.258